Computed bond dissociation enthalpies (gas phase, 298.15 K, ±0.5 kcal/mol):

COc1cccc(S(C)(=O)=O)c1

bond	radicals formed	bond dissociation enthalpy (kcal/mol)
C-O	[CH3] + CS(=O)(=O)c1cccc([O])c1	68.0
C-S	COc1cccc([S](=O)=O)c1 + [CH3]	71.7
C-S	COc1c[c]ccc1 + C[S](=O)=O	83.3
C-H	[CH2]Oc1cccc(S(C)(=O)=O)c1 + [H]	98.3
C-O	C[O] + CS(=O)(=O)c1c[c]ccc1	102.9
C-H	[CH2]S(=O)(=O)c1cccc(OC)c1 + [H]	104.3
C-H	COc1c[c]cc(S(C)(=O)=O)c1 + [H]	113.1
C-H	COc1[c]ccc(S(C)(=O)=O)c1 + [H]	113.5
C-H	COc1[c]c(S(C)(=O)=O)ccc1 + [H]	114.5
C-H	COc1cc[c]c(S(C)(=O)=O)c1 + [H]	115.4

CSCC(=O)NCCC(C)=O

bond	radicals formed	bond dissociation enthalpy (kcal/mol)
C-S	C[S] + [CH2]C(=O)NCCC(C)=O	70.8
C-S	[CH3] + CC(=O)CCNC(=O)C[S]	74.9
C-C	[CH2]NC(=O)CSC + [CH2]C(C)=O	80.1
C-C	[CH2]SC + CC(=O)CCN[C]=O	81.8
C-C	CSCC(=O)NCC[C]=O + [CH3]	85.4
C-C	[CH2]CNC(=O)CSC + C[C]=O	86.7
C-H	CS[CH]C(=O)NCCC(C)=O + [H]	89.3
C-H	CSCC(=O)N[CH]CC(C)=O + [H]	93.6
C-H	CSCC(=O)NC[CH]C(C)=O + [H]	94.4
C-H	[CH2]SCC(=O)NCCC(C)=O + [H]	94.6
C-H	[CH2]C(=O)CCNC(=O)CSC + [H]	96.9
C-N	CSCC([NH])=O + [CH2]CC(C)=O	99.9
C-N	CSC[C]=O + CC(=O)CC[NH]	100.7
N-H	CSCC(=O)[N]CCC(C)=O + [H]	111.1

CC1CCC(N)(CN)C1

bond	radicals formed	bond dissociation enthalpy (kcal/mol)
C-C	CC1CC[C](N)C1 + [CH2]N	75.2
C-N	CC1CC[C](CN)C1 + [NH2]	85.3
C-C	[CH3] + NCC1(N)C[CH]CC1	86.3
C-N	[CH2]C1(N)CCC(C)C1 + [NH2]	87.0
C-H	CC1CCC(N)([CH]N)C1 + [H]	93.2
C-H	C[C]1CCC(N)(CN)C1 + [H]	94.4
C-H	CC1[CH]CC(N)(CN)C1 + [H]	96.8
C-H	CC1C[CH]C(N)(CN)C1 + [H]	96.8
C-H	CC1[CH]C(N)(CN)CC1 + [H]	97.7
N-H	CC1CCC(N)(C[NH])C1 + [H]	99.6
N-H	CC1CCC([NH])(CN)C1 + [H]	99.8
C-H	[CH2]C1CCC(N)(CN)C1 + [H]	101.5